Geometry (computed, isolated molecules, Å, at the energy minimum)

C=CC[C@@H]1C=CCC[C@H]1OC(C)=O, C11H16O2:

29
C=CC[C@@H]1C=CCC[C@H]1OC(C)=O C11H16O2
C 3.1350 1.3567 -2.1452
O 1.4493 0.2940 -0.9107
O 2.7809 1.7267 0.2056
H -4.1151 1.2360 -0.1019
C -2.7463 0.2078 -1.3286
C 2.4647 1.1722 -0.8160
H 1.1344 -2.1393 2.9449
H -2.6389 -0.4783 -2.1633
H 3.9190 2.0993 -2.0532
H 3.5555 0.4084 -2.4741
H 2.4931 -0.7001 1.3022
H -1.7004 1.4136 0.0833
H -4.8516 0.1813 -1.4292
C -0.7375 -1.4022 2.2318
H -2.4195 -1.2117 0.9985
C -3.9690 0.5577 -0.9326
H -0.5211 -1.2295 -0.8670
H -0.8628 1.1796 -1.4516
H 1.4995 -1.9566 0.5531
C 1.4695 -1.0273 1.1268
H -1.3264 -1.7977 3.0506
H 0.9280 -0.4152 3.1246
H 2.4040 1.6682 -2.8880
C 0.7402 -1.2528 2.4462
C -1.4767 0.6824 -0.6970
C -1.3497 -1.0697 1.0931
C -0.6500 -0.4628 -0.0936
C 0.7329 0.0153 0.3107
H 0.6585 0.9439 0.8805

Rotational constants (GHz): 1.006, 0.557, 0.388

CC(=O)N(C=O)COC(F)(F)c1nc(C)c(S)[nH]1, C9H11F2N3O3S:

29
CC(=O)N(C=O)COC(F)(F)c1nc(C)c(S)[nH]1 C9H11F2N3O3S
N -2.3386 0.6344 0.9952
S 3.4885 -1.3408 0.9941
O -0.6403 -0.5691 1.8647
N 1.1995 -0.7172 -0.3878
C 2.5768 -0.7273 -0.3609
H 0.5826 -0.9278 0.3888
H 4.5064 -0.6464 -3.0161
C -0.5850 -0.1044 -2.0222
C -2.6217 -0.5554 3.1772
C -1.7858 -0.1895 1.9938
O -1.4797 -0.1749 -0.9814
H -2.9964 0.3337 3.6774
H -1.9970 -1.1426 3.8415
N 1.8831 0.0650 -2.3484
H -3.8642 1.5996 -0.0011
H -1.9079 1.8170 -0.6419
H 3.5049 -0.2155 1.7221
C 2.9815 -0.2505 -1.5896
C -3.6739 1.0398 0.9242
C -1.4936 0.9575 -0.1198
H 4.5485 0.9763 -2.3408
O -4.5224 0.8295 1.7468
H -0.4910 1.1850 0.2356
C 4.3646 -0.0705 -2.1033
F -0.7664 1.0457 -2.7100
H -3.4931 -1.1250 2.8636
H 5.0920 -0.3967 -1.3637
F -0.9180 -1.1076 -2.8444
C 0.8469 -0.2223 -1.5937

Rotational constants (GHz): 0.581, 0.239, 0.181

COC(=O)c1cncc(Br)c1, C7H6BrNO2:

17
COC(=O)c1cncc(Br)c1 C7H6BrNO2
C -2.0237 1.4306 -1.0714
C -1.3999 1.3287 -2.3121
C 2.1981 -1.7036 1.8413
H -1.8484 1.7827 -3.1857
H 1.5545 -2.4652 2.2727
C -1.4426 0.8474 0.0386
N -0.2475 0.6839 -2.4885
H 3.1000 -2.1451 1.4347
C -0.2389 0.1735 -0.1445
H 1.2521 -0.3988 -1.5836
C 0.3998 -0.4587 1.0406
O -0.0616 -0.4173 2.1533
C 0.3180 0.1184 -1.4199
H -1.8900 0.9004 1.0203
Br -3.6517 2.3643 -0.9260
O 1.5449 -1.0770 0.7296
H 2.4369 -0.9643 2.6007

Rotational constants (GHz): 2.072, 0.350, 0.300

CS[C@@H]1CCS[C@@H]1[N+](=O)[O-], C5H9NO2S2:

19
CS[C@@H]1CCS[C@@H]1[N+](=O)[O-] C5H9NO2S2
O -1.6073 -1.6653 -1.5481
H -2.4047 1.8607 0.4911
H -1.3668 -1.0778 0.6913
C -0.3627 -0.9779 0.2932
C 1.6554 0.4091 0.1384
N -0.4720 -1.5135 -1.1223
C -2.2900 1.5159 -0.5347
H 3.0405 -1.1637 0.7362
H -2.7960 2.2123 -1.1986
O 0.5529 -1.7214 -1.7434
H 2.3562 -0.2506 2.0919
H 1.9118 0.1358 -0.8834
H 2.0994 1.3777 0.3615
H -0.1321 0.8901 1.2445
S -0.5548 1.5207 -1.0200
C 2.1511 -0.6620 1.1063
S 0.8086 -1.8908 1.2860
H -2.7263 0.5279 -0.6611
C 0.1368 0.4729 0.2711

Rotational constants (GHz): 1.409, 0.873, 0.689